# Computed proton affinities (gas phase, 298.15 K, machine-learned potential, ±2 kJ/mol)

## CC(=O)C(CCO)CS(C)(=O)=O

{"ion_formed": "CC(=[OH+])C(CCO)CS(C)(=O)=O", "atom": "O", "proton_affinity_kj_per_mol": 884.2}
{"ion_formed": "CC(=O)C(CCO)CS(C)(=O)=[OH+]", "atom": "O", "proton_affinity_kj_per_mol": 872.5}

## CC(=O)C(CCl)CCC(F)(F)F

{"ion_formed": "CC(=[OH+])C(CCl)CCC(F)(F)F", "atom": "O", "proton_affinity_kj_per_mol": 814.7}

## CC(=O)C(CS)CCC1CC1

{"ion_formed": "CC(=[OH+])C(CS)CCC1CC1", "atom": "O", "proton_affinity_kj_per_mol": 835.9}

## CC(=O)CC(CCC#N)c1ccccc1

{"ion_formed": "CC(=[OH+])CC(CCC#N)c1ccccc1", "atom": "O", "proton_affinity_kj_per_mol": 879.7}
{"ion_formed": "CC(=O)CC(CCC#[NH+])c1ccccc1", "atom": "N", "proton_affinity_kj_per_mol": 836.8}

## CC(=O)CC(CCN)c1ccccc1

{"ion_formed": "CC(=O)CC(CC[NH3+])c1ccccc1", "atom": "N", "proton_affinity_kj_per_mol": 982.1}

## CC(=O)CCC(CC(C)(C)C)OC(C)=O

{"ion_formed": "CC(=O)CCC(CC(C)(C)C)OC(C)=[OH+]", "atom": "O", "proton_affinity_kj_per_mol": 878.3}

## CC(=O)CCC(CC(F)(F)F)OC(C)=O

{"ion_formed": "CC(=O)OC(CCC(C)=[OH+])CC(F)(F)F", "atom": "O", "proton_affinity_kj_per_mol": 886.2}
{"ion_formed": "CC(=O)CCC(CC(F)(F)F)OC(C)=[OH+]", "atom": "O", "proton_affinity_kj_per_mol": 885.3}

## CC(=O)CCC(CC(N)=O)C(C)=O

{"ion_formed": "CC(=O)CCC(CC(N)=[OH+])C(C)=O", "atom": "O", "proton_affinity_kj_per_mol": 943.7}
{"ion_formed": "CC(=O)C(CCC(C)=[OH+])CC(N)=O", "atom": "O", "proton_affinity_kj_per_mol": 929.8}

## CC(=O)CCC(CC1CC1)C(F)(F)F

{"ion_formed": "CC(=[OH+])CCC(CC1CC1)C(F)(F)F", "atom": "O", "proton_affinity_kj_per_mol": 837.8}

## CC(=O)CCC(Cl)CF

{"ion_formed": "CC(=[OH+])CCC(Cl)CF", "atom": "O", "proton_affinity_kj_per_mol": 833.6}

## CC(=O)CCC(N)CN

{"ion_formed": "CC(=O)CCC([NH3+])CN", "atom": "N", "proton_affinity_kj_per_mol": 998.9}
{"ion_formed": "CC(=O)CCC(N)C[NH3+]", "atom": "N", "proton_affinity_kj_per_mol": 998.3}

## CC(=O)NC(CCC#N)CCc1ccccc1

{"ion_formed": "CC(=[OH+])NC(CCC#N)CCc1ccccc1", "atom": "O", "proton_affinity_kj_per_mol": 921.9}
{"ion_formed": "CC(=O)NC(CCC#[NH+])CCc1ccccc1", "atom": "N", "proton_affinity_kj_per_mol": 834.3}